Conformers of N#C[C@@H](CCc1ccccc1)C(F)(F)F, computed (isolated molecules, atoms numbered as in the SMILES, hydrogens last, ±0.4 kJ/mol)

conformer: shape | relative energy (kJ/mol)
- 1: C2-C3-C4-C5 -60°; C3-C4-C5-C6 -57°; C4-C5-C6-C7 105°; C2-C3-C12-F13 -64° | 0.00
- 2: C2-C3-C4-C5 -62°; C3-C4-C5-C6 -179°; C4-C5-C6-C7 88°; C2-C3-C12-F13 176° | 6.14
- 3: C2-C3-C4-C5 -165°; C3-C4-C5-C6 57°; C4-C5-C6-C7 67°; C2-C3-C12-F13 -69° | 8.07
- 4: C2-C3-C4-C5 60°; C3-C4-C5-C6 -172°; C4-C5-C6-C7 92°; C2-C3-C12-F13 65° | 9.63
- 5: C2-C3-C4-C5 -81°; C3-C4-C5-C6 60°; C4-C5-C6-C7 70°; C2-C3-C12-F13 -67° | 11.90